Conformers (calculated, gas phase, atoms numbered as in the SMILES, hydrogens last, ±0.4 kJ/mol)

**C#CC(=O)N1[C@@H](B(O)O)S[C@H](CC)[C@@]1(F)CCCc1ccccc1**

| conformer | shape | relative energy (kJ/mol) |
| --- | --- | --- |
| 1 | C2-C3-N5-C6 175°; N5-C6-B7-O8 41°; C6-B7-O8-H27 180°; C6-B7-O9-H28 11°; S10-C11-C12-C13 157° | 0.00 |
| 2 | C2-C3-N5-C6 -6°; N5-C6-B7-O8 28°; C6-B7-O8-H27 177°; C6-B7-O9-H28 -174°; S10-C11-C12-C13 66° | 1.70 |
| 3 | C2-C3-N5-C6 5°; N5-C6-B7-O8 -163°; C6-B7-O8-H27 4°; C6-B7-O9-H28 178°; S10-C11-C12-C13 65° | 3.66 |
| 4 | C2-C3-N5-C6 12°; N5-C6-B7-O8 -158°; C6-B7-O8-H27 -174°; C6-B7-O9-H28 178°; S10-C11-C12-C13 65° | 6.91 |
| 5 | C2-C3-N5-C6 11°; N5-C6-B7-O8 -158°; C6-B7-O8-H27 -174°; C6-B7-O9-H28 179°; S10-C11-C12-C13 65° | 7.69 |

**O=C[C@@H](/C=C\CO)Oc1ccccc1**

| conformer | shape | relative energy (kJ/mol) |
| --- | --- | --- |
| 1 | O1-C2-C3-C4 71°; C2-C3-C4-C5 -82°; C4-C5-C6-O7 1°; C5-C6-O7-H21 65°; C2-C3-O8-C9 166°; hydrogen bond O7-H···O1 1.94 Å | 0.00 |
| 2 | O1-C2-C3-C4 59°; C2-C3-C4-C5 -85°; C4-C5-C6-O7 96°; C5-C6-O7-H21 -62°; C2-C3-O8-C9 164°; hydrogen bond O7-H···O1 2.03 Å | 4.09 |
| 3 | O1-C2-C3-C4 74°; C2-C3-C4-C5 -88°; C4-C5-C6-O7 93°; C5-C6-O7-H21 -65°; C2-C3-O8-C9 70°; hydrogen bond O7-H···O1 2.04 Å | 5.54 |
| 4 | O1-C2-C3-C4 96°; C2-C3-C4-C5 81°; C4-C5-C6-O7 -21°; C5-C6-O7-H21 61°; C2-C3-O8-C9 73° | 14.47 |

**COc1ccc([C@@H]2CC[C@@H](CN)C2)cc1**

| conformer | shape | relative energy (kJ/mol) |
| --- | --- | --- |
| 1 | C1-O2-C3-C4 -179°; C5-C6-C7-C8 59°; C9-C10-C11-N12 -176°; C10-C11-N12-H29 -176° | 0.00 |
| 2 | C1-O2-C3-C4 -180°; C5-C6-C7-C8 67°; C9-C10-C11-N12 -66°; C10-C11-N12-H29 68° | 0.64 |
| 3 | C1-O2-C3-C4 1°; C5-C6-C7-C8 -112°; C9-C10-C11-N12 -178°; C10-C11-N12-H29 59° | 0.94 |
| 4 | C1-O2-C3-C4 -1°; C5-C6-C7-C8 67°; C9-C10-C11-N12 -178°; C10-C11-N12-H29 176° | 1.31 |
| 5 | C1-O2-C3-C4 0°; C5-C6-C7-C8 67°; C9-C10-C11-N12 -62°; C10-C11-N12-H29 -64° | 2.84 |

**COc1ccc([C@@H]2CC[C@H](CN)C2)cc1**

| conformer | shape | relative energy (kJ/mol) |
| --- | --- | --- |
| 1 | C1-O2-C3-C4 0°; C5-C6-C7-C8 -124°; C9-C10-C11-N12 66°; C10-C11-N12-H29 -177° | 0.00 |
| 2 | C1-O2-C3-C4 0°; C5-C6-C7-C8 58°; C9-C10-C11-N12 178°; C10-C11-N12-H29 -177° | 0.44 |
| 3 | C1-O2-C3-C4 1°; C5-C6-C7-C8 60°; C9-C10-C11-N12 -57°; C10-C11-N12-H29 -172° | 0.50 |
| 4 | C1-O2-C3-C4 180°; C5-C6-C7-C8 52°; C9-C10-C11-N12 64°; C10-C11-N12-H29 -68° | 1.25 |
| 5 | C1-O2-C3-C4 180°; C5-C6-C7-C8 52°; C9-C10-C11-N12 -180°; C10-C11-N12-H29 57° | 1.92 |

**CO[C@@H]1C[C@@H]2NCCC[C@H]2[C@@H]1CO**

| conformer | shape | relative energy (kJ/mol) |
| --- | --- | --- |
| 1 | C1-O2-C3-C4 -70°; C10-C11-C12-O13 -51°; C11-C12-O13-H32 -60°; C4 on C5 equatorial; C11 on C10 equatorial; hydrogen bond O13-H···O2 2.00 Å | 0.00 |
| 2 | C1-O2-C3-C4 -71°; C10-C11-C12-O13 -51°; C11-C12-O13-H32 -59°; C4 on C5 equatorial; C11 on C10 equatorial; hydrogen bond O13-H···O2 1.98 Å | 1.59 |
| 3 | C1-O2-C3-C4 -117°; C10-C11-C12-O13 -52°; C11-C12-O13-H32 -59°; C4 on C5 equatorial; C11 on C10 equatorial; hydrogen bond O13-H···O2 2.00 Å | 8.53 |
| 4 | C1-O2-C3-C4 -73°; C10-C11-C12-O13 71°; C11-C12-O13-H32 -179°; C4 on C5 equatorial; C11 on C10 equatorial | 14.45 |
| 5 | C1-O2-C3-C4 -145°; C10-C11-C12-O13 172°; C11-C12-O13-H32 -66°; C4 on C5 equatorial; C11 on C10 equatorial | 17.23 |

**C[C@@H]1CCCO[C@@H](C)C[C@H]1Cl**

| conformer | shape | relative energy (kJ/mol) |
| --- | --- | --- |
| 1 | differs in other angles | 0.00 |
| 2 | differs in other angles | 4.95 |
| 3 | differs in other angles | 10.84 |